Computed forces (±0.9 kJ/mol/Å), one bond to hydrogen stretched or pressed. Atoms in the order of the SMILES, hydrogens last

| molecule | bond | relaxed length (Å) | length (Å) | force on H, away from its neighbour (kJ/mol/Å) | energy above the relaxed shape (kJ/mol) |
| --- | --- | --- | --- | --- | --- |
| CC(C)(C)[C@H]1C(=O)N[C@@H]1c1ccco1 | C3–H19 | 1.090 | 1.418 | -433.7 | 96.1 |
| O=C(O)CCOC(=S)CF | C5–H15 | 1.089 | 0.957 | 619.8 | 35.6 |